**Computed geometry and vibrations (gas phase, Å, at the energy minimum)**

C(=N/[C@@H]1CCNCCS1)/n1nc2ncnnc2n1, C9H12N8S

Frequencies (harmonic, cm-1): 15, 42, 62, 88, 115, 155, 187, 210, 235, 251, 264, 299, 334, 339, 400, 436, 468, 517, 536, 556, 582, 625, 641, 668, 681, 689, 722, 736, 793, 798, 833, 856, 883, 917, 930, 951, 955, 965, 975, 996, 1000, 1045, 1050, 1108, 1119, 1156, 1178, 1210, 1229, 1251, 1261, 1292, 1298, 1316, 1338, 1351, 1358, 1385, 1393, 1398, 1404, 1419, 1430, 1466, 1471, 1495, 1503, 1516, 1523, 1566, 1592, 1722, 3022, 3023, 3038, 3062, 3070, 3086, 3088, 3104, 3118, 3192, 3217, 3545
Zero-point energy: 146.0 kcal/mol
Entropy at 298.15 K (vibrations below 60 cm^-1 counted as 60): 510.5 J/(mol K)
Rotational constants (GHz): 1.170, 0.180, 0.174

30
C(=N/[C@@H]1CCNCCS1)/n1nc2ncnnc2n1
H 0.339 -0.968 -2.395
H 0.716 -0.074 1.217
H 3.898 -1.831 -1.018
N -0.845 2.017 0.324
S -0.376 -1.537 -0.202
H -4.286 2.504 4.228
N 0.942 0.738 -0.725
C 0.004 -1.896 -1.934
N -4.073 3.664 2.535
H 1.949 -3.396 -0.379
N -1.053 1.318 1.439
C -2.085 1.979 1.984
N -1.624 3.065 0.079
H 2.451 -1.671 1.037
C -2.438 3.050 1.147
N -3.446 3.907 1.424
C 1.023 -3.022 -2.135
C 0.971 -0.384 0.206
C 2.374 -0.976 0.198
H 3.067 -0.154 0.401
H 0.175 2.511 -1.393
N -2.730 1.727 3.137
C 0.167 1.724 -0.650
N 2.190 -2.997 -1.275
H 1.347 -2.991 -3.179
H 2.629 -1.068 -1.948
C 2.817 -1.695 -1.075
H 0.533 -3.983 -1.983
H -0.946 -2.160 -2.399
C -3.691 2.599 3.332

C(=N\[C@@H]1CCNCCS1)/n1nc2ncnnc2n1, C9H12N8S

Frequencies (harmonic, cm-1): 24, 30, 53, 73, 114, 163, 183, 210, 247, 252, 265, 286, 342, 361, 400, 418, 445, 462, 506, 543, 558, 626, 628, 647, 674, 693, 700, 751, 785, 825, 833, 891, 918, 931, 963, 965, 971, 986, 1004, 1009, 1042, 1049, 1054, 1093, 1121, 1162, 1184, 1204, 1205, 1251, 1258, 1288, 1294, 1310, 1327, 1335, 1362, 1366, 1379, 1382, 1402, 1429, 1434, 1452, 1488, 1493, 1501, 1503, 1508, 1567, 1594, 1736, 2965, 2973, 3055, 3058, 3059, 3070, 3091, 3106, 3118, 3151, 3215, 3549
Zero-point energy: 145.7 kcal/mol
Entropy at 298.15 K (vibrations below 60 cm^-1 counted as 60): 514.4 J/(mol K)
Rotational constants (GHz): 1.244, 0.147, 0.140

30
C(=N\[C@@H]1CCNCCS1)/n1nc2ncnnc2n1
N -5.250 -3.704 -0.830
H 0.804 1.943 3.039
H -4.984 -4.783 -2.566
N 3.619 1.279 1.278
C -1.147 0.122 -0.288
H 1.212 0.520 2.087
C 3.336 1.536 -0.133
H 0.785 2.105 -1.483
H 3.156 2.599 -0.340
H 2.351 0.355 -1.657
C 2.166 0.693 -0.637
N -0.166 0.359 -1.029
C -4.547 -3.983 -1.986
C 2.790 1.998 2.231
S 0.430 2.412 0.793
H 2.099 -0.202 -0.019
C -3.723 -2.128 -0.431
H -1.425 0.615 0.639
H 4.227 1.244 -0.686
N -3.082 -1.125 0.194
C 0.801 1.384 -0.663
N -1.967 -1.642 -1.737
H 2.852 3.088 2.115
C -3.036 -2.444 -1.617
C 1.324 1.602 2.145
H 4.588 1.496 1.465
N -3.456 -3.416 -2.446
N -4.843 -2.764 -0.029
N -2.071 -0.904 -0.637
H 3.156 1.745 3.228